## Calculated deprotonation enthalpies of Cc1ncc(F)cc1N (isolated molecules, 298.15 K, from a machine-learned potential, ±2 kJ/mol)

{"ion_formed": "Cc1ncc(F)cc1[NH-]", "atom": "N", "deprotonation_enthalpy_kj_per_mol": 1490}